Calculated positions (Å), a relaxed molecule. Atoms in the order of the SMILES, hydrogens last

## Nc1ccc([C@@H]2COOO2)cc1

Bonds of each atom but hydrogen, with their lengths:
N1: C2 1.39, H13 1.01, H14 1.01
C2: N1 1.39, C3 1.40, C12 1.40
C3: C2 1.40, C4 1.39, H15 1.09
C4: C3 1.39, C5 1.40, H16 1.08
C5: C4 1.40, C6 1.49, C11 1.40
C6: C5 1.49, C7 1.56, O10 1.43, H17 1.09
C7: C6 1.56, O8 1.41, H18 1.09, H19 1.09
O8: C7 1.41, O9 1.45
O9: O8 1.45, O10 1.43
O10: C6 1.43, O9 1.43
C11: C5 1.40, C12 1.38, H20 1.08
C12: C2 1.40, C11 1.38, H21 1.08

Angles: N1–C2–C3 121°, N1–C2–C12 120°, C3–C2–C12 118°, C2–C3–C4 121°, C3–C4–C5 121°, C4–C5–C6 121°, C4–C5–C11 118°, C6–C5–C11 121°, C5–C6–C7 116°, C5–C6–O10 108°, C7–C6–O10 102°, C6–C7–O8 105°, C7–O8–O9 101°, O8–O9–O10 101°, C6–O10–O9 102°, C5–C11–C12 121°, C2–C12–C11 121°

21
Nc1ccc([C@@H]2COOO2)cc1
N 1.68 0.04 3.36
C 1.14 -0.01 2.08
C 1.96 0.01 0.95
C 1.42 -0.11 -0.32
C 0.04 -0.22 -0.50
C -0.54 -0.32 -1.87
C -1.57 0.78 -2.26
O -2.77 0.08 -2.49
O -2.27 -1.19 -2.97
O -1.33 -1.51 -1.94
C -0.78 -0.23 0.63
C -0.24 -0.13 1.90
H 2.59 0.47 3.42
H 1.06 0.39 4.07
H 3.04 0.09 1.08
H 2.07 -0.11 -1.18
H 0.25 -0.36 -2.62
H -1.76 1.48 -1.44
H -1.24 1.32 -3.15
H -1.85 -0.33 0.50
H -0.89 -0.15 2.76